Calculated molecules in contact (isolated molecules, best geometry found, against the relaxed molecules far apart, ±0.4 kJ/mol)

| pair | interaction energy (kJ/mol) | closest contact |
| --- | --- | --- |
| C=CC1=CC1 with chlorobenzene, Clc1ccccc1 | -16 | H···H 2.71 Å |
| CC(C)CN with tetrahydrofuran, C1CCOC1 | -21 | H···O 2.21 Å |
| BrCC1CC1 with acetylene, C#C | -13 | H···H 2.68 Å |
| OC/C=C/CCl with formamide, NC=O | -41 | H···O 1.87 Å |
| NC(=O)CCF with tetrahydrofuran, C1CCOC1 | -38 | H···O 1.86 Å |
| C#CCC=S with bromomethane, CBr | -14 | H···H 2.77 Å |
| Cl[C@@H]1COCO1 with fluoromethane, CF | -15 | H···F 2.58 Å |
| Nc1cc[nH]n1 with ammonia, N | -33 | H···N 2.05 Å |
| CS[C@@H](C)CN with acetaldehyde, CC=O | -18 | H···O 2.41 Å |
| ClC1=NNCC1 with ethane, CC | -12 | H···H 2.60 Å |
| nitromethane, C[N+](=O)[O-] with nitromethane, C[N+](=O)[O-] | -27 | H···O 2.45 Å |
| O/C=C/Br with ethane, CC | -10 | H···H 2.13 Å |